Calculated bond dissociation enthalpies (isolated molecules, 298.15 K, machine-learned potential, ±3 kJ/mol)

CCCC(=O)Nc1cccc(OC(C)=O)c1

bond	radicals formed	bond dissociation enthalpy (kJ/mol)
C-H	CCCC(=O)Nc1cc[c]c(OC(C)=O)c1 + [H] (hydrogen atom)	478.4
C-H	CCCC(=O)Nc1[c]ccc(OC(C)=O)c1 + [H] (hydrogen atom)	475.5
C-H	CCCC(=O)Nc1[c]c(OC(C)=O)ccc1 + [H] (hydrogen atom)	473.9
C-H	CCCC(=O)Nc1c[c]cc(OC(C)=O)c1 + [H] (hydrogen atom)	473.2
C-N	CCCC([NH])=O + CC(=O)Oc1c[c]ccc1	461.9
C-H	[CH2]CCC(=O)Nc1cccc(OC(C)=O)c1 + [H] (hydrogen atom)	425.4
C-O	CCCC(=O)Nc1c[c]ccc1 + CC([O])=O	418.1
C-H	C[CH]CC(=O)Nc1cccc(OC(C)=O)c1 + [H] (hydrogen atom)	414.8
C-H	[CH2]C(=O)Oc1cccc(NC(=O)CCC)c1 + [H] (hydrogen atom)	412.3
N-H	CCCC(=O)[N]c1cccc(OC(C)=O)c1 + [H] (hydrogen atom)	404.8
C-H	CC[CH]C(=O)Nc1cccc(OC(C)=O)c1 + [H] (hydrogen atom)	392.2
C-C	CCCC(=O)Nc1cccc(O[C]=O)c1 + [CH3] (methyl radical)	388.9
C-C	[CH3] (methyl radical) + [CH2]CC(=O)Nc1cccc(OC(C)=O)c1	374.7
C-C	[CH2]CC + CC(=O)Oc1cccc(N[C]=O)c1	367.7
C-C	[CH2]C (ethyl radical) + [CH2]C(=O)Nc1cccc(OC(C)=O)c1	357.4
C-N	CCC[C]=O + CC(=O)Oc1cccc([NH])c1	350.2
C-O	CCCC(=O)Nc1cccc([O])c1 + C[C]=O (acetyl radical)	318.3

CCCC(=O)Nc1cccc([N+](=O)[O-])c1

bond	radicals formed	bond dissociation enthalpy (kJ/mol)
C-H	CCCC(=O)Nc1cc[c]c([N+](=O)[O-])c1 + [H] (hydrogen atom)	486.4
C-H	CCCC(=O)Nc1[c]c([N+](=O)[O-])ccc1 + [H] (hydrogen atom)	484.8
C-H	CCCC(=O)Nc1[c]ccc([N+](=O)[O-])c1 + [H] (hydrogen atom)	475.6
C-H	CCCC(=O)Nc1c[c]cc([N+](=O)[O-])c1 + [H] (hydrogen atom)	474.3
C-N	CCCC([NH])=O + O=[N+]([O-])c1c[c]ccc1	464.4
C-H	[CH2]CCC(=O)Nc1cccc([N+](=O)[O-])c1 + [H] (hydrogen atom)	425.7
C-H	C[CH]CC(=O)Nc1cccc([N+](=O)[O-])c1 + [H] (hydrogen atom)	415.0
N-H	CCCC(=O)[N]c1cccc([N+](=O)[O-])c1 + [H] (hydrogen atom)	413.7
C-H	CC[CH]C(=O)Nc1cccc([N+](=O)[O-])c1 + [H] (hydrogen atom)	392.0
C-C	[CH3] (methyl radical) + [CH2]CC(=O)Nc1cccc([N+](=O)[O-])c1	374.9
C-C	[CH2]CC + O=[C]Nc1cccc([N+](=O)[O-])c1	371.0
C-C	[CH2]C (ethyl radical) + [CH2]C(=O)Nc1cccc([N+](=O)[O-])c1	357.9
C-N	CCC[C]=O + [NH]c1cccc([N+](=O)[O-])c1	355.7
C-N	CCCC(=O)Nc1c[c]ccc1 + O=[N+][O-]	307.9

CCc1cccc(NC(=O)CBr)c1

bond	radicals formed	bond dissociation enthalpy (kJ/mol)
C-H	CCc1cc[c]c(NC(=O)CBr)c1 + [H] (hydrogen atom)	475.3
C-H	CCc1[c]ccc(NC(=O)CBr)c1 + [H] (hydrogen atom)	474.2
C-H	CCc1[c]c(NC(=O)CBr)ccc1 + [H] (hydrogen atom)	473.4
C-H	CCc1c[c]cc(NC(=O)CBr)c1 + [H] (hydrogen atom)	471.6
C-N	CCc1c[c]ccc1 + [NH]C(=O)CBr	470.7
C-C	[CH2]C (ethyl radical) + O=C(CBr)Nc1c[c]ccc1	428.9
C-H	[CH2]Cc1cccc(NC(=O)CBr)c1 + [H] (hydrogen atom)	426.0
N-H	CCc1cccc([N]C(=O)CBr)c1 + [H] (hydrogen atom)	406.6
C-H	CCc1cccc(NC(=O)[CH]Br)c1 + [H] (hydrogen atom)	393.1
C-H	C[CH]c1cccc(NC(=O)CBr)c1 + [H] (hydrogen atom)	365.4
C-C	CCc1cccc(N[C]=O)c1 + [CH2]Br	360.4
C-N	CCc1cccc([NH])c1 + O=[C]CBr	353.4
C-C	[CH3] (methyl radical) + [CH2]c1cccc(NC(=O)CBr)c1	325.7
C-Br	[CH2]C(=O)Nc1cccc(CC)c1 + [Br] (bromine atom)	275.7

CCc1cccc(NC(=O)CC(=O)O)c1

bond	radicals formed	bond dissociation enthalpy (kJ/mol)
C-H	CCc1cc[c]c(NC(=O)CC(=O)O)c1 + [H] (hydrogen atom)	475.7
C-H	CCc1[c]ccc(NC(=O)CC(=O)O)c1 + [H] (hydrogen atom)	473.9
C-H	CCc1[c]c(NC(=O)CC(=O)O)ccc1 + [H] (hydrogen atom)	473.0
C-N	CCc1c[c]ccc1 + [NH]C(=O)CC(=O)O	472.3
C-H	CCc1c[c]cc(NC(=O)CC(=O)O)c1 + [H] (hydrogen atom)	471.1
O-H	CCc1cccc(NC(=O)CC([O])=O)c1 + [H] (hydrogen atom)	467.8
C-O	CCc1cccc(NC(=O)C[C]=O)c1 + [OH] (hydroxyl radical)	462.2
C-C	[CH2]C (ethyl radical) + O=C(O)CC(=O)Nc1c[c]ccc1	428.0
C-H	[CH2]Cc1cccc(NC(=O)CC(=O)O)c1 + [H] (hydrogen atom)	426.1
N-H	CCc1cccc([N]C(=O)CC(=O)O)c1 + [H] (hydrogen atom)	408.5
C-H	CCc1cccc(NC(=O)[CH]C(=O)O)c1 + [H] (hydrogen atom)	385.6
C-C	[CH2]C(=O)Nc1cccc(CC)c1 + O=[C]O	373.7
C-H	C[CH]c1cccc(NC(=O)CC(=O)O)c1 + [H] (hydrogen atom)	365.4
C-N	CCc1cccc([NH])c1 + O=[C]CC(=O)O	364.6
C-C	CCc1cccc(N[C]=O)c1 + [CH2]C(=O)O	351.3
C-C	[CH3] (methyl radical) + [CH2]c1cccc(NC(=O)CC(=O)O)c1	325.4

CCc1cccc(NC(=O)CC(C)(C)C)c1

bond	radicals formed	bond dissociation enthalpy (kJ/mol)
C-H	CCc1[c]ccc(NC(=O)CC(C)(C)C)c1 + [H] (hydrogen atom)	474.1
C-H	CCc1cc[c]c(NC(=O)CC(C)(C)C)c1 + [H] (hydrogen atom)	473.6
C-H	CCc1[c]c(NC(=O)CC(C)(C)C)ccc1 + [H] (hydrogen atom)	472.8
C-H	CCc1c[c]cc(NC(=O)CC(C)(C)C)c1 + [H] (hydrogen atom)	471.2
C-N	CCc1c[c]ccc1 + CC(C)(C)CC([NH])=O	461.3
C-H	[CH2]C(C)(C)CC(=O)Nc1cccc(CC)c1 + [H] (hydrogen atom)	428.4
C-C	[CH2]C (ethyl radical) + CC(C)(C)CC(=O)Nc1c[c]ccc1	428.0
C-H	[CH2]Cc1cccc(NC(=O)CC(C)(C)C)c1 + [H] (hydrogen atom)	427.4
N-H	CCc1cccc([N]C(=O)CC(C)(C)C)c1 + [H] (hydrogen atom)	403.2
C-H	CCc1cccc(NC(=O)[CH]C(C)(C)C)c1 + [H] (hydrogen atom)	395.6
C-H	C[CH]c1cccc(NC(=O)CC(C)(C)C)c1 + [H] (hydrogen atom)	367.7
C-C	CCc1cccc(N[C]=O)c1 + [CH2]C(C)(C)C	366.5
C-C	CCc1cccc(NC(=O)C[C](C)C)c1 + [CH3] (methyl radical)	362.8
C-N	CCc1cccc([NH])c1 + CC(C)(C)C[C]=O	346.8
C-C	[CH2]C(=O)Nc1cccc(CC)c1 + C[C](C)C (tert-butyl radical)	346.7
C-C	[CH3] (methyl radical) + [CH2]c1cccc(NC(=O)CC(C)(C)C)c1	325.5

CCc1cccc(NC(=O)CC(F)(F)F)c1

bond	radicals formed	bond dissociation enthalpy (kJ/mol)
C-F	CCc1cccc(NC(=O)C[C](F)F)c1 + [F] (fluorine atom)	528.6
C-H	CCc1cc[c]c(NC(=O)CC(F)(F)F)c1 + [H] (hydrogen atom)	474.9
C-H	CCc1[c]ccc(NC(=O)CC(F)(F)F)c1 + [H] (hydrogen atom)	474.4
C-H	CCc1[c]c(NC(=O)CC(F)(F)F)ccc1 + [H] (hydrogen atom)	474.0
C-H	CCc1c[c]cc(NC(=O)CC(F)(F)F)c1 + [H] (hydrogen atom)	472.0
C-N	CCc1c[c]ccc1 + [NH]C(=O)CC(F)(F)F	466.9
C-C	[CH2]C (ethyl radical) + O=C(CC(F)(F)F)Nc1c[c]ccc1	429.1
C-H	[CH2]Cc1cccc(NC(=O)CC(F)(F)F)c1 + [H] (hydrogen atom)	426.4
C-H	CCc1cccc(NC(=O)[CH]C(F)(F)F)c1 + [H] (hydrogen atom)	417.0
N-H	CCc1cccc([N]C(=O)CC(F)(F)F)c1 + [H] (hydrogen atom)	404.3
C-C	[CH2]C(=O)Nc1cccc(CC)c1 + F[C](F)F	394.6
C-H	C[CH]c1cccc(NC(=O)CC(F)(F)F)c1 + [H] (hydrogen atom)	366.8
C-C	CCc1cccc(N[C]=O)c1 + [CH2]C(F)(F)F	365.5
C-N	CCc1cccc([NH])c1 + O=[C]CC(F)(F)F	354.6
C-C	[CH3] (methyl radical) + [CH2]c1cccc(NC(=O)CC(F)(F)F)c1	325.8

CCc1cccc(NC(=O)CF)c1

bond	radicals formed	bond dissociation enthalpy (kJ/mol)
C-N	CCc1c[c]ccc1 + [NH]C(=O)CF	479.1
C-H	CCc1cc[c]c(NC(=O)CF)c1 + [H] (hydrogen atom)	475.1
C-H	CCc1[c]ccc(NC(=O)CF)c1 + [H] (hydrogen atom)	474.1
C-H	CCc1[c]c(NC(=O)CF)ccc1 + [H] (hydrogen atom)	474.0
C-H	CCc1c[c]cc(NC(=O)CF)c1 + [H] (hydrogen atom)	471.8
C-F	[CH2]C(=O)Nc1cccc(CC)c1 + [F] (fluorine atom)	453.1
C-C	[CH2]C (ethyl radical) + O=C(CF)Nc1c[c]ccc1	428.7
C-H	[CH2]Cc1cccc(NC(=O)CF)c1 + [H] (hydrogen atom)	426.4
N-H	CCc1cccc([N]C(=O)CF)c1 + [H] (hydrogen atom)	417.4
C-H	CCc1cccc(NC(=O)[CH]F)c1 + [H] (hydrogen atom)	398.4
C-C	CCc1cccc(N[C]=O)c1 + [CH2]F	371.6
C-H	C[CH]c1cccc(NC(=O)CF)c1 + [H] (hydrogen atom)	366.7
C-N	CCc1cccc([NH])c1 + O=[C]CF	364.8
C-C	[CH3] (methyl radical) + [CH2]c1cccc(NC(=O)CF)c1	325.6

CCc1cccc(NC(=O)CN)c1

bond	radicals formed	bond dissociation enthalpy (kJ/mol)
C-H	CCc1cc[c]c(NC(=O)CN)c1 + [H] (hydrogen atom)	474.6
C-H	CCc1[c]c(NC(=O)CN)ccc1 + [H] (hydrogen atom)	473.8
C-H	CCc1[c]ccc(NC(=O)CN)c1 + [H] (hydrogen atom)	473.7
C-H	CCc1c[c]cc(NC(=O)CN)c1 + [H] (hydrogen atom)	470.8
C-N	CCc1c[c]ccc1 + [NH]C(=O)CN	470.1
C-C	[CH2]C (ethyl radical) + NCC(=O)Nc1c[c]ccc1	427.6
C-H	[CH2]Cc1cccc(NC(=O)CN)c1 + [H] (hydrogen atom)	426.0
N-H	CCc1cccc(NC(=O)C[NH])c1 + [H] (hydrogen atom)	417.8
N-H	CCc1cccc([N]C(=O)CN)c1 + [H] (hydrogen atom)	410.1
C-H	C[CH]c1cccc(NC(=O)CN)c1 + [H] (hydrogen atom)	367.0
C-N	CCc1cccc([NH])c1 + NC[C]=O	356.4
C-N	[CH2]C(=O)Nc1cccc(CC)c1 + [NH2] (amino radical)	353.5
C-H	CCc1cccc(NC(=O)[CH]N)c1 + [H] (hydrogen atom)	351.9
C-C	CCc1cccc(N[C]=O)c1 + [CH2]N	346.1
C-C	[CH3] (methyl radical) + [CH2]c1cccc(NC(=O)CN)c1	325.2